# Geometry, computed (isolated molecules, Å, at the energy minimum)

## CCO[C@@H](CP(C)C)c1snc([C@@H](O)CCO)c1O, C12H22NO4PS

Rotational constants (GHz): 0.445, 0.174, 0.142

41
CCO[C@@H](CP(C)C)c1snc([C@@H](O)CCO)c1O C12H22NO4PS
C -0.234 -1.226 0.619
C 2.554 -0.986 3.754
H 0.862 -3.631 -2.357
H -0.300 -4.907 -1.977
O -2.118 4.323 -1.270
C 0.597 3.952 -2.277
C -0.978 0.764 -0.855
H -0.691 -0.730 -1.937
H -2.609 2.619 -2.315
O -0.991 0.181 -2.077
C -0.141 -3.830 -1.985
H 3.120 -1.829 3.356
H 1.423 3.866 -2.982
H -0.476 5.414 -1.657
H 3.013 -0.056 3.421
O 0.390 5.337 -2.071
H 0.908 3.464 -1.345
C 1.071 -1.307 1.411
H 1.762 -0.552 1.033
C -1.338 2.134 -0.699
H -1.317 -3.469 -0.212
H -0.590 -3.026 3.274
C 0.372 -2.746 3.705
C -0.310 -3.274 -0.594
H 0.274 -2.802 4.788
O -0.099 -1.868 -0.650
H 0.406 -3.729 0.095
H 1.130 -3.460 3.379
C -1.744 3.063 -1.812
C -0.659 0.193 0.354
S -0.843 1.393 1.574
H -2.144 4.214 -0.311
H -1.026 3.851 -3.665
H 1.529 -2.289 1.264
C -0.631 3.255 -2.841
H -1.033 -1.740 1.170
H -0.360 2.275 -3.235
H 2.598 -1.011 4.842
N -1.317 2.580 0.535
P 0.801 -1.027 3.219
H -0.862 -3.383 -2.668

## CCO[C@@H](CP(C)C)c1snc([C@H](O)CCO)c1O, C12H22NO4PS

Rotational constants (GHz): 0.387, 0.266, 0.223

41
CCO[C@@H](CP(C)C)c1snc([C@H](O)CCO)c1O C12H22NO4PS
H -1.295 4.459 -0.758
H 0.159 -1.935 -2.507
C -0.214 -2.062 1.961
H 3.378 -3.647 -0.582
P -1.405 -1.181 0.890
H 0.788 -1.706 1.733
H -0.823 4.774 0.916
S -0.478 0.858 -2.844
C 0.266 -0.023 -1.585
H 2.484 -2.258 -2.461
H -1.450 1.248 1.488
N -0.271 2.340 -2.163
O 1.281 -2.086 -0.798
O 1.095 3.073 1.137
H 1.099 4.168 -0.574
H 3.608 -2.183 0.384
H -1.937 -1.691 -1.388
H -2.796 -3.184 1.197
H 0.362 2.773 1.702
O -1.394 2.193 1.707
H -2.853 3.419 0.915
H -3.742 -1.797 0.617
H -1.064 -3.044 -0.656
C 0.356 2.210 -1.009
C -1.082 -1.956 -0.761
C 2.529 -1.869 -1.437
C 0.467 3.416 -0.103
C -2.939 -2.106 1.286
O 1.416 0.531 0.456
C -0.924 3.997 0.157
C 0.722 0.877 -0.652
C 0.192 -1.523 -1.488
C 3.586 -2.579 -0.629
H 4.566 -2.434 -1.080
H 1.591 1.370 0.919
H 2.738 -0.797 -1.489
C -1.923 2.941 0.607
H -2.147 2.265 -0.220
H -3.244 -1.874 2.306
H -0.444 -1.839 3.003
H -0.257 -3.140 1.804

## CCO[C@@H](CS(N)(=O)=O)O[C@@]12CCN[C@@H]1C[C@@H](OC)CN2, C12H25N3O5S

Rotational constants (GHz): 0.502, 0.158, 0.138

46
CCO[C@@H](CS(N)(=O)=O)O[C@@]12CCN[C@@H]1C[C@@H](OC)CN2 C12H25N3O5S
C 2.267 1.203 2.308
H 0.449 -2.709 -0.382
H 2.530 3.188 -2.645
H -1.540 -3.282 4.452
O -1.031 -0.216 0.363
H 2.180 1.412 -1.323
N -1.002 -2.597 3.940
H 2.687 1.019 1.320
H 0.366 1.136 3.311
O -2.929 -1.271 4.725
C -0.363 -0.716 -0.816
C -1.235 -0.301 -2.008
H 0.865 0.917 -3.365
N -0.849 -1.245 -3.068
H -2.734 -0.895 2.151
H 2.780 0.568 3.028
H 1.537 -0.515 -0.185
C 0.784 0.924 2.327
C 1.116 1.190 -1.253
C -0.221 -2.429 -2.448
S -1.620 -1.092 4.185
H 0.264 1.525 1.579
H -0.625 -1.904 1.467
O -0.650 -0.293 4.863
C -0.675 -0.822 1.575
O 0.602 -0.466 2.029
C 0.410 1.508 -2.563
H -1.929 0.608 2.630
H -0.014 -2.632 4.151
C -1.053 1.148 -2.427
H 2.453 2.243 2.572
C -1.809 -0.470 2.531
H 1.999 2.684 -4.264
H -1.315 -2.626 -0.581
H 0.833 -2.463 -2.722
H 1.645 4.323 -3.677
H -1.498 1.804 -1.675
H -1.661 -1.509 -3.605
O 0.479 2.888 -2.873
C 1.732 3.280 -3.387
H -0.691 -3.351 -2.787
N 0.980 -0.235 -0.981
H 0.685 1.831 -0.474
C -0.360 -2.237 -0.939
H -2.271 -0.449 -1.688
H -1.569 1.327 -3.371

## CCO[C@@H](C[Si@](CF)(CC#N)CSc1ncsn1)c1nncs1, C12H16FN5OS3Si

Rotational constants (GHz): 0.280, 0.136, 0.110

39
CCO[C@@H](C[Si@](CF)(CC#N)CSc1ncsn1)c1nncs1 C12H16FN5OS3Si
H -2.414 0.155 2.154
N -2.914 2.589 1.807
C -1.744 -1.259 -3.194
N -3.649 3.184 -0.318
H 3.685 -1.724 -3.582
C 0.107 2.393 1.990
C 3.878 -2.321 -2.693
C 0.696 -0.335 3.035
C -1.790 -0.012 1.276
C 1.092 0.314 0.049
H 1.130 -1.861 0.082
H 2.812 -3.019 -0.946
F 1.476 2.654 2.198
H 4.186 -3.318 -3.003
H -0.424 2.640 2.908
C -0.081 -1.248 -1.526
H -2.376 -1.155 -4.062
O 2.299 -1.084 -1.430
C 0.995 -1.732 2.773
H -4.445 5.111 -0.044
C 1.123 -1.043 -0.645
S -0.190 -0.538 -3.093
C 2.640 -2.406 -1.836
H 0.001 -0.266 3.872
S -3.535 4.105 2.022
N -2.099 -1.952 -2.154
H 4.692 -1.862 -2.137
N 1.227 -2.834 2.504
S -2.575 0.763 -0.159
H -0.243 3.064 1.206
H 1.615 0.179 3.323
H 2.105 0.512 0.413
H -1.792 -1.078 1.041
C -3.964 4.242 0.377
Si -0.027 0.566 1.529
N -1.124 -1.946 -1.187
C -3.062 2.282 0.536
H 1.811 -2.852 -2.395
H 0.879 1.092 -0.691

## CCO[C@@H](Cc1ncsn1)[C@@H]1C[C@@H](NO)CCS1, C11H19N3O2S2

Rotational constants (GHz): 0.498, 0.213, 0.168

37
CCO[C@@H](Cc1ncsn1)[C@@H]1C[C@@H](NO)CCS1 C11H19N3O2S2
H -1.663 -1.786 -0.512
C 0.524 -1.260 2.141
N -0.206 3.038 0.072
H -0.522 -0.387 -4.439
H 1.204 -0.338 4.855
C -0.597 0.041 -0.512
C -1.563 0.978 0.219
C 1.958 -1.938 0.175
H 0.553 4.950 -0.385
O -0.888 0.097 -1.895
H -0.963 -2.711 1.610
C -1.369 2.380 -0.250
H 0.423 0.395 -0.331
H 0.744 -0.205 1.955
H -1.255 1.208 -4.231
H 0.422 1.070 -4.780
H 1.485 -3.159 1.877
C -0.238 4.222 -0.478
N -2.260 2.995 -0.997
H 0.142 -2.358 3.789
C -0.334 0.638 -4.126
H -2.588 0.669 0.020
N 0.270 -1.372 3.577
H -1.379 0.948 1.293
O 1.488 -1.045 4.273
C 1.699 -2.107 1.664
H 0.337 1.694 -2.371
C -0.771 -1.649 1.436
S -1.671 4.489 -1.359
H 2.228 -0.905 -0.051
H 2.785 -2.567 -0.151
S 0.554 -2.439 -0.851
H 2.591 -1.824 2.225
H -1.599 -1.096 1.881
C -0.733 -1.419 -0.073
H 1.056 0.085 -2.573
C 0.137 0.666 -2.694